Calculated proton affinities (gas phase, 298.15 K, from a machine-learned potential, ±0.6 kcal/mol)

CC(=O)Oc1cccc(C=CCC2CC2)c1

| ion formed | atom | proton affinity (kcal/mol) |
| --- | --- | --- |
| CC(=[OH+])Oc1cccc(C=CCC2CC2)c1 | O | 203.5 |
| CC(=O)[OH+]c1cccc(C=CCC2CC2)c1 | O | 184.5 |

CC(=O)Oc1cccc(C=CCO)c1

| ion formed | atom | proton affinity (kcal/mol) |
| --- | --- | --- |
| CC(=O)Oc1cccc(C=CC[OH2+])c1 | O | 210.7 |
| CC(=[OH+])Oc1cccc(C=CCO)c1 | O | 202.8 |
| CC(=O)[OH+]c1cccc(C=CCO)c1 | O | 184.4 |